Conformers, calculated (gas phase, atoms numbered as in the SMILES, hydrogens last, ±0.1 kcal/mol)

C=CCc1cccc(C(F)(F)F)c1

| conformer | shape | relative energy (kcal/mol) |
| --- | --- | --- |
| 1 | C1-C2-C3-C4 0°; C2-C3-C4-C5 90°; C7-C8-C9-F10 92° | 0.00 |
| 2 | C1-C2-C3-C4 1°; C2-C3-C4-C5 -91°; C7-C8-C9-F10 -58° | 0.03 |
| 3 | C1-C2-C3-C4 -118°; C2-C3-C4-C5 67°; C7-C8-C9-F10 -8° | 0.08 |
| 4 | C1-C2-C3-C4 120°; C2-C3-C4-C5 -79°; C7-C8-C9-F10 90° | 0.22 |
| 5 | C1-C2-C3-C4 120°; C2-C3-C4-C5 100°; C7-C8-C9-F10 -152° | 0.24 |

C=CCc1cccc(C2CCC2)c1

| conformer | shape | relative energy (kcal/mol) |
| --- | --- | --- |
| 1 | C1-C2-C3-C4 1°; C2-C3-C4-C5 90°; C7-C8-C9-C10 129° | 0.00 |
| 2 | C1-C2-C3-C4 0°; C2-C3-C4-C5 90°; C7-C8-C9-C10 -35° | 0.14 |
| 3 | C1-C2-C3-C4 0°; C2-C3-C4-C5 90°; C7-C8-C9-C10 38° | 0.20 |
| 4 | C1-C2-C3-C4 121°; C2-C3-C4-C5 99°; C7-C8-C9-C10 128° | 0.23 |
| 5 | C1-C2-C3-C4 120°; C2-C3-C4-C5 -69°; C7-C8-C9-C10 52° | 0.26 |

C=CCc1cccc(CC(=O)O)c1

| conformer | shape | relative energy (kcal/mol) |
| --- | --- | --- |
| 1 | C1-C2-C3-C4 -1°; C2-C3-C4-C5 89°; C7-C8-C9-C10 99°; C8-C9-C10-O11 93°; C9-C10-O12-H24 177° | 0.00 |
| 2 | C1-C2-C3-C4 120°; C2-C3-C4-C5 -71°; C7-C8-C9-C10 100°; C8-C9-C10-O11 92°; C9-C10-O12-H24 176° | 0.13 |
| 3 | C1-C2-C3-C4 119°; C2-C3-C4-C5 -58°; C7-C8-C9-C10 -84°; C8-C9-C10-O11 96°; C9-C10-O12-H24 177° | 0.18 |
| 4 | C1-C2-C3-C4 -2°; C2-C3-C4-C5 -92°; C7-C8-C9-C10 89°; C8-C9-C10-O11 -1°; C9-C10-O12-H24 180° | 0.25 |
| 5 | C1-C2-C3-C4 -120°; C2-C3-C4-C5 -90°; C7-C8-C9-C10 98°; C8-C9-C10-O11 96°; C9-C10-O12-H24 176° | 0.41 |